**Geometry, computed (isolated molecules, Å, at the energy minimum)**

13
C5H7N
H 0.8102 -1.6403 1.4399
N 0.6614 -0.1587 -2.7835
H 2.1392 -0.0482 0.0519
H -1.5529 0.3444 -0.7413
C 0.8716 -0.1845 -1.6455
C 0.0360 0.3160 0.7041
H -0.4401 -1.7568 0.1147
C 1.1100 -0.2098 -0.2278
C -1.2331 0.8933 0.1433
H -2.0313 0.8420 0.8826
H -1.0964 1.9353 -0.1421
C 0.2916 -1.1529 0.6299
H 0.4336 0.8202 1.5738

Structure: C[C@H]1C[C@H]1C#N

13
C5H7N
H -2.2001 0.6077 -0.6315
C -1.1788 0.7951 -0.9591
H -0.8823 1.7794 -0.5963
C 0.4787 -1.2798 1.7670
H 1.5413 1.0522 -0.4887
C 1.2090 0.0488 -0.2684
C 0.3218 -0.1079 0.9495
C -0.2405 -0.2603 -0.4461
H 0.0565 0.7879 1.4906
H 1.9304 -0.7324 -0.4483
H -0.4701 -1.2782 -0.7282
N 0.6035 -2.2360 2.4073
H -1.1694 0.8236 -2.0479

Structure: C[C@H]1C[C@@H]1C#N